Computed bonds broken and formed (gas phase, 298.15 K, bond dissociation enthalpies in kcal/mol, ±0.5 kcal/mol):

CC(=O)C1CC(=O)N(S)C1 + [H][H] → CC=O + O=C1CCCN1S
Broken: C-C in CC(=O)C1CC(=O)N(S)C1 80.6, H-H in [H][H] 104.1
Formed: C-H in CC=O 89.1, C-H in O=C1CCCN1S 98.4
ΔH = 184.7 - 187.5 = -2.8 kcal/mol